Torsional profiles, calculated (isolated molecules, the rest relaxed at each angle, atoms numbered as in the SMILES, hydrogens last, ±0.4 kJ/mol)

**CC(=S)OCC#N**

C1-C2-O4-C5 angle (degrees)  energy (kJ/mol)
-165                         2
-150                         10
-135                         21
-120                         32
-105                         42
-90                          50
-75                          52
-60                          48
-45                          42
-30                          37
-15                          34
0                            34
15                           34
30                           37
45                           42
60                           48
75                           52
90                           50
105                          42
120                          32
135                          21
150                          10
165                          2
180                          0

**C=CC[C@@H]1CNC1=O**

C1-C2-C3-C4 angle (degrees)  energy (kJ/mol)
-165                         9
-150                         6
-135                         4
-120                         2
-105                         3
-90                          5
-75                          8
-60                          10
-45                          9
-30                          6
-15                          2
0                            1
15                           2
30                           6
45                           10
60                           11
75                           8
90                           4
105                          1
120                          0
135                          2
150                          5
165                          9
180                          11